**Tautomers, computed (gas phase, 298.15 K, machine-learned potential, ±0.5 kcal/mol)**

{"tautomer_a": "C#CC=C1C=CC=CN1", "tautomer_b": "C#CCc1ccccn1", "delta_h_a_to_b_kcal_per_mol": -11.9, "delta_g_a_to_b_kcal_per_mol": -12.0}
{"tautomer_a": "C#CC1=CC=CNC1=Cc1ccccc1", "tautomer_b": "C#Cc1cccnc1Cc1ccccc1", "delta_h_a_to_b_kcal_per_mol": -17.2, "delta_g_a_to_b_kcal_per_mol": -17.0}
{"tautomer_a": "C#Cc1ccc[nH]c1=N", "tautomer_b": "C#Cc1cccnc1N", "delta_h_a_to_b_kcal_per_mol": -14.4, "delta_g_a_to_b_kcal_per_mol": -14.4}
{"tautomer_a": "C#Cc1ccc[nH]c1=S", "tautomer_b": "C#Cc1cccnc1S", "delta_h_a_to_b_kcal_per_mol": -3.3, "delta_g_a_to_b_kcal_per_mol": -3.5}
{"tautomer_a": "C#Cc1ncccc1N=C(C)O", "tautomer_b": "C#Cc1ncccc1NC(C)=O", "delta_h_a_to_b_kcal_per_mol": -11.4, "delta_g_a_to_b_kcal_per_mol": -12.0}
{"tautomer_a": "C#Cc1ncccc1NC(=C)O", "tautomer_b": "C#Cc1ncccc1NC(C)=O", "delta_h_a_to_b_kcal_per_mol": -24.9, "delta_g_a_to_b_kcal_per_mol": -25.5}
{"tautomer_a": "C=C(O)Oc1cccnc1C(=C)C", "tautomer_b": "C=C(C)c1ncccc1OC(C)=O", "delta_h_a_to_b_kcal_per_mol": -25.7, "delta_g_a_to_b_kcal_per_mol": -26.0}
{"tautomer_a": "C=CCc1cccnc1C(=N)O", "tautomer_b": "C=CCc1cccnc1C(N)=O", "delta_h_a_to_b_kcal_per_mol": -11.8, "delta_g_a_to_b_kcal_per_mol": -12.3}
{"tautomer_a": "C=CC1=CC=CNC1=C", "tautomer_b": "C=Cc1cccnc1C", "delta_h_a_to_b_kcal_per_mol": -21.9, "delta_g_a_to_b_kcal_per_mol": -22.1}
{"tautomer_a": "C=c1ncccc1=CC", "tautomer_b": "C=Cc1cccnc1C", "delta_h_a_to_b_kcal_per_mol": -23.6, "delta_g_a_to_b_kcal_per_mol": -24.0}